Conformers of O=C[C@H]1CCCC[C@H]1CCC[C@@H]1CCc2c[nH]nc21, calculated (gas phase, atoms numbered as in the SMILES, hydrogens last, ±0.4 kJ/mol):

conformer,shape,relative energy (kJ/mol)
1,O1-C2-C3-C4 2°; C7-C8-C9-C10 -56°; C8-C9-C10-C11 -57°; C9-C10-C11-C12 -174°; C10-C11-C12-C13 -65°; C2 on C3 equatorial; C9 on C8 axial,0.0
2,O1-C2-C3-C4 -2°; C7-C8-C9-C10 -51°; C8-C9-C10-C11 -176°; C9-C10-C11-C12 -58°; C10-C11-C12-C13 84°; C2 on C3 equatorial; C9 on C8 axial,0.9
3,O1-C2-C3-C4 3°; C7-C8-C9-C10 -48°; C8-C9-C10-C11 -61°; C9-C10-C11-C12 -72°; C10-C11-C12-C13 -155°; C2 on C3 equatorial; C9 on C8 axial,1.5
4,O1-C2-C3-C4 3°; C7-C8-C9-C10 -164°; C8-C9-C10-C11 56°; C9-C10-C11-C12 53°; C10-C11-C12-C13 178°; C2 on C3 equatorial; C9 on C8 axial,4.6
5,O1-C2-C3-C4 153°; C7-C8-C9-C10 -59°; C8-C9-C10-C11 -173°; C9-C10-C11-C12 -179°; C10-C11-C12-C13 -66°; C2 on C3 equatorial; C9 on C8 axial,5.2